# Conformers (calculated, isolated molecules, atoms numbered as in the SMILES, hydrogens last, from a machine-learned potential, ±0.4 kJ/mol)

## C[Si](C)(C)[C@](N)(O)Cc1ccc(F)cc1

conformer	shape	relative energy (kJ/mol)
1	C1-Si2-C5-N6 163°; Si2-C5-N6-H25 -61°; Si2-C5-O7-H27 -61°; Si2-C5-C8-C9 64°; C5-C8-C9-C10 -103°	0.0
2	C1-Si2-C5-N6 168°; Si2-C5-N6-H25 -62°; Si2-C5-O7-H27 -56°; Si2-C5-C8-C9 -174°; C5-C8-C9-C10 95°	3.7
3	C1-Si2-C5-N6 64°; Si2-C5-N6-H25 -58°; Si2-C5-O7-H27 -172°; Si2-C5-C8-C9 -53°; C5-C8-C9-C10 -65°	3.8
4	C1-Si2-C5-N6 66°; Si2-C5-N6-H25 168°; Si2-C5-O7-H27 82°; Si2-C5-C8-C9 -174°; C5-C8-C9-C10 -78°	4.3
5	C1-Si2-C5-N6 -52°; Si2-C5-N6-H25 178°; Si2-C5-O7-H27 70°; Si2-C5-C8-C9 -61°; C5-C8-C9-C10 104°	6.6

## C[Si](C)(C)[C@](N)(O)Cc1ccncc1

conformer	shape	relative energy (kJ/mol)
1	C1-Si2-C5-N6 173°; Si2-C5-N6-H24 -62°; Si2-C5-O7-H26 178°; Si2-C5-C8-C9 178°; C5-C8-C9-C10 92°	0.0
2	C1-Si2-C5-N6 52°; Si2-C5-N6-H24 -59°; Si2-C5-O7-H26 55°; Si2-C5-C8-C9 55°; C5-C8-C9-C10 -113°	7.1
3	C1-Si2-C5-N6 -174°; Si2-C5-N6-H24 169°; Si2-C5-O7-H26 81°; Si2-C5-C8-C9 -174°; C5-C8-C9-C10 -78°	9.1
4	C1-Si2-C5-N6 -71°; Si2-C5-N6-H24 80°; Si2-C5-O7-H26 156°; Si2-C5-C8-C9 53°; C5-C8-C9-C10 65°	9.6
5	C1-Si2-C5-N6 67°; Si2-C5-N6-H24 178°; Si2-C5-O7-H26 70°; Si2-C5-C8-C9 -61°; C5-C8-C9-C10 -75°	11.5

## C[Si](C)(C)C[C@](N)(O)Br

conformer	shape	relative energy (kJ/mol)
1	C1-Si2-C5-C6 167°; Si2-C5-C6-N7 57°; C5-C6-N7-H21 53°; C5-C6-O8-H23 -66°	0.0
2	C1-Si2-C5-C6 -80°; Si2-C5-C6-N7 57°; C5-C6-N7-H21 54°; C5-C6-O8-H23 -167°	5.0
3	C1-Si2-C5-C6 -149°; Si2-C5-C6-N7 -176°; C5-C6-N7-H21 52°; C5-C6-O8-H23 179°	8.4
4	C1-Si2-C5-C6 168°; Si2-C5-C6-N7 162°; C5-C6-N7-H21 48°; C5-C6-O8-H23 175°	8.5
5	C1-Si2-C5-C6 76°; Si2-C5-C6-N7 178°; C5-C6-N7-H21 -49°; C5-C6-O8-H23 167°	12.1

## Cc1ccc([C@](C)(N)O)cc1

conformer	shape	relative energy (kJ/mol)
1	C4-C5-C6-C7 90°; C5-C6-N8-H20 -57°; C5-C6-O9-H22 55°	0.0
2	C4-C5-C6-C7 -98°; C5-C6-N8-H20 -64°; C5-C6-O9-H22 -170°	3.8
3	C4-C5-C6-C7 -112°; C5-C6-N8-H20 -40°; C5-C6-O9-H22 161°	5.5
4	C4-C5-C6-C7 117°; C5-C6-N8-H20 -179°; C5-C6-O9-H22 63°	8.6
5	C4-C5-C6-C7 -163°; C5-C6-N8-H20 60°; C5-C6-O9-H22 -51°	19.5